## Computed conformers (isolated molecules, atoms numbered as in the SMILES, hydrogens last, from a machine-learned potential, ±0.1 kcal/mol)

### C[C@H](COCN)c1cncnn1

| conformer | shape | energy above the lowest (kcal/mol) |
| --- | --- | --- |
| 1 | C1-C2-C3-O4 176°; C2-C3-O4-C5 177°; C3-O4-C5-N6 -180°; O4-C5-N6-H21 -59°; C1-C2-C7-C8 -139° | 0.00 |
| 2 | C1-C2-C3-O4 177°; C2-C3-O4-C5 173°; C3-O4-C5-N6 -74°; O4-C5-N6-H21 67°; C1-C2-C7-C8 -127° | 0.03 |
| 3 | C1-C2-C3-O4 174°; C2-C3-O4-C5 170°; C3-O4-C5-N6 69°; O4-C5-N6-H21 -69°; C1-C2-C7-C8 -146° | 0.32 |
| 4 | C1-C2-C3-O4 66°; C2-C3-O4-C5 -178°; C3-O4-C5-N6 -179°; O4-C5-N6-H21 -60°; C1-C2-C7-C8 -95° | 1.14 |
| 5 | C1-C2-C3-O4 -180°; C2-C3-O4-C5 -179°; C3-O4-C5-N6 -179°; O4-C5-N6-H21 60°; C1-C2-C7-C8 103° | 1.19 |

### CC(C)[C@H]1CCN(F)C(=O)C1

| conformer | shape | energy above the lowest (kcal/mol) |
| --- | --- | --- |
| 1 | C1-C2-C4-C5 -179° | 0.00 |
| 2 | C1-C2-C4-C5 171° | 0.27 |
| 3 | C1-C2-C4-C5 179° | 3.49 |
| 4 | C1-C2-C4-C5 58° | 3.89 |
| 5 | C1-C2-C4-C5 162° | 4.99 |

### CC(=O)OCNC(=O)OCC(C)(C)C

| conformer | shape | energy above the lowest (kcal/mol) |
| --- | --- | --- |
| 1 | C1-C2-O4-C5 -180°; C2-O4-C5-N6 -69°; O4-C5-N6-C7 -84°; C5-N6-C7-O8 -12°; N6-C7-O9-C10 179° | 0.00 |
| 2 | C1-C2-O4-C5 180°; C2-O4-C5-N6 -69°; O4-C5-N6-C7 -87°; C5-N6-C7-O8 -12°; N6-C7-O9-C10 174° | 0.05 |
| 3 | C1-C2-O4-C5 179°; C2-O4-C5-N6 -71°; O4-C5-N6-C7 -77°; C5-N6-C7-O8 167°; N6-C7-O9-C10 -178° | 1.18 |
| 4 | C1-C2-O4-C5 -178°; C2-O4-C5-N6 176°; O4-C5-N6-C7 -81°; C5-N6-C7-O8 -14°; N6-C7-O9-C10 180° | 2.39 |
| 5 | C1-C2-O4-C5 -177°; C2-O4-C5-N6 171°; O4-C5-N6-C7 -70°; C5-N6-C7-O8 163°; N6-C7-O9-C10 174° | 2.56 |

### COC[C@H](F)c1ccc(OC)cc1

| conformer | shape | energy above the lowest (kcal/mol) |
| --- | --- | --- |
| 1 | C1-O2-C3-C4 175°; O2-C3-C4-F5 -68°; C3-C4-C6-C7 -82°; C8-C9-O10-C11 -179° | 0.00 |
| 2 | C1-O2-C3-C4 178°; O2-C3-C4-F5 -67°; C3-C4-C6-C7 86°; C8-C9-O10-C11 -179° | 0.06 |
| 3 | C1-O2-C3-C4 -178°; O2-C3-C4-F5 -172°; C3-C4-C6-C7 80°; C8-C9-O10-C11 -180° | 0.21 |
| 4 | C1-O2-C3-C4 -178°; O2-C3-C4-F5 -172°; C3-C4-C6-C7 91°; C8-C9-O10-C11 0° | 0.23 |
| 5 | C1-O2-C3-C4 83°; O2-C3-C4-F5 -70°; C3-C4-C6-C7 83°; C8-C9-O10-C11 0° | 0.24 |

### OB(O)[N@]1C[C@H]1F

| conformer | shape | energy above the lowest (kcal/mol) |
| --- | --- | --- |
| 1 | H8-O1-B2-O3 3°; O1-B2-O3-H9 -175°; O1-B2-N4-C5 -36° | 0.00 |
| 2 | H8-O1-B2-O3 177°; O1-B2-O3-H9 -3°; O1-B2-N4-C5 -56° | 0.43 |
| 3 | H8-O1-B2-O3 -3°; O1-B2-O3-H9 3°; O1-B2-N4-C5 135° | 3.12 |

12
OB(O)[N@]1C[C@H]1F conformer 1, 0.00 kcal/mol
O 1.996 -0.214 0.782
B 0.737 -0.701 0.615
O 0.253 -1.638 1.485
N -0.036 -0.238 -0.501
C -0.060 1.101 -1.080
C -1.253 0.466 -0.487
F -2.234 -0.003 -1.310
H 2.450 -0.645 1.508
H -0.611 -1.968 1.236
H 0.434 1.898 -0.540
H 0.003 1.136 -2.158
H -1.680 0.806 0.448

12
OB(O)[N@]1C[C@H]1F conformer 2, 0.43 kcal/mol
O -0.448 2.104 -0.529
B 0.417 1.106 -0.175
O 1.591 1.417 0.437
N 0.141 -0.272 -0.463
C -1.025 -1.076 -0.091
C 0.348 -1.383 0.366
F 0.994 -2.442 -0.193
H -1.220 1.782 -0.995
H 1.714 2.364 0.513
H -1.733 -0.666 0.619
H -1.437 -1.689 -0.881
H 0.659 -1.245 1.392

12
OB(O)[N@]1C[C@H]1F conformer 3, 3.12 kcal/mol
O -2.077 -0.058 -0.191
B -0.941 0.101 0.555
O -0.852 0.807 1.723
N 0.243 -0.546 0.091
C 1.600 -0.030 -0.022
C 0.829 -0.532 -1.181
F 1.161 -1.743 -1.709
H -2.865 0.338 0.180
H -1.676 1.174 2.039
H 1.755 1.036 0.088
H 2.374 -0.669 0.379
H 0.448 0.124 -1.952

### CS[C@H]1CC[C@H]2[C@@H](C1)C[C@@](NN)(P(C)C)[C@@H]1C[C@H]21

| conformer | shape | energy above the lowest (kcal/mol) |
| --- | --- | --- |
| 1 | C1-S2-C3-C4 169°; C9-C10-N11-N12 -180°; C10-N11-N12-H34 83°; C9-C10-P13-C14 62° | 0.00 |
| 2 | C1-S2-C3-C4 -67°; C9-C10-N11-N12 -166°; C10-N11-N12-H34 -81°; C9-C10-P13-C14 62° | 1.09 |
| 3 | C1-S2-C3-C4 66°; C9-C10-N11-N12 -177°; C10-N11-N12-H34 159°; C9-C10-P13-C14 63° | 2.70 |
| 4 | C1-S2-C3-C4 -65°; C9-C10-N11-N12 177°; C10-N11-N12-H34 -96°; C9-C10-P13-C14 162° | 4.30 |
| 5 | C1-S2-C3-C4 168°; C9-C10-N11-N12 47°; C10-N11-N12-H34 -95°; C9-C10-P13-C14 177° | 4.58 |